## Heats of reaction, computed (gas phase, 298.15 K, ±0.03 eV)

reaction: type | reaction enthalpy (eV) | ΔG (eV)
C=CC=CC(=O)N(C)C + Cl (hydrogen chloride) = C=CCC(Cl)C(=O)N(C)C: addition of hydrogen chloride to the C=C bond | -0.362 | 0.123
C=CC=CC(=O)N(C)C + Br (hydrogen bromide) = C=CCC(Br)C(=O)N(C)C: addition of hydrogen bromide to the C=C bond | -0.486 | -0.004